Distorted molecules, calculated forces (kcal/mol/Å, ±0.2) and positions (Å). Atoms in the order of the SMILES, hydrogens last

# COC(=O)CSSC

Energy above the relaxed shape: 32.6 kcal/mol

atom  Fx (kcal/mol/Å)  Fy (kcal/mol/Å)  Fz (kcal/mol/Å)  x (Å)   y (Å)   z (Å)
C1    -45.9            39.7             91.3             0.115   -1.953  -1.876
O2    37.6             -58.9            -65.5            -0.292  -0.503  -1.772
C3    44.4             247.9            -217.0           -0.796  -0.193  -0.614
O4    -62.8            -211.2           265.4            -0.992  -0.835  0.235
C5    6.5              -7.2             15.9             -1.010  1.349   -0.625
S6    -17.3            -7.2             -5.8             0.493   2.249   -0.001
S7    2.1              8.5              -6.8             0.276   2.090   2.006
C8    -89.5            -14.0            79.1             1.105   0.549   2.336
H9    29.6             -1.4             -63.3            0.418   -2.175  -2.815
H10   -4.3             -3.9             -17.2            0.838   -2.116  -1.058
H11   6.0              -1.1             2.9              -0.793  -2.526  -1.673
H12   -7.2             2.0              -3.4             -1.121  1.714   -1.636
H13   8.3              3.5              -10.2            -1.854  1.578   0.045
H14   15.4             10.8             -2.8             0.460   -0.307  2.058
H15   73.6             -3.3             -32.3            2.052   0.529   2.006
H16   3.5              -4.2             -30.3            1.123   0.557   3.479

# C[S@](=O)/C=C/[C@H]1C[C@H]1C(F)(F)F

Energy above the relaxed shape: 102.8 kcal/mol

atom  Fx (kcal/mol/Å)  Fy (kcal/mol/Å)  Fz (kcal/mol/Å)  x (Å)   y (Å)   z (Å)
C1    -72.2            203.2            13.5             -0.079  3.606   -1.008
S2    83.8             -165.6           48.1             1.161   2.753   -0.491
O3    -3.5             36.3             3.6              1.734   1.874   -1.583
C4    0.3              121.2            52.4             0.077   1.403   0.353
C5    119.2            83.6             -105.5           -0.072  0.182   -0.027
C6    -129.6           -104.6           117.1            -0.726  -0.753  0.600
C7    17.8             -17.6            -122.8           -1.387  -1.910  -0.080
C8    96.0             -105.4           101.8            -0.338  -2.145  0.818
C9    -136.5           -62.0            254.6            1.159   -2.677  0.510
F10   95.0             46.7             -251.8           1.460   -2.338  -0.549
F11   13.0             67.6             -13.8            1.149   -4.129  0.702
F12   -20.2            -26.6            -14.1            2.045   -2.132  1.426
H13   33.2             -48.6            -46.6            -0.648  4.238   -0.099
H14   -7.0             -32.9            16.3             0.335   4.536   -1.570
H15   -52.5            -42.4            -41.3            -0.750  3.218   -1.652
H16   4.6              -15.8            -15.7            -0.413  1.869   1.244
H17   1.3              -7.4             -18.1            0.597   -0.052  -0.834
H18   -10.2            16.5             8.6              -1.258  -0.472  1.482
H19   -22.4            7.1              16.9             -2.320  -2.408  -0.049
H20   -18.8            8.9              21.8             -0.972  -2.006  -1.132
H21   8.6              37.7             -24.9            -0.632  -2.719  1.770